## Bond lengths and angles (calculated, isolated molecules, atoms numbered as in the SMILES, hydrogens last)

### COCN(O)[C@H]1CCC[C@H](N(C)C/C=N\O)CCS1

| bond | length (Å) |
| --- | --- |
| C1-O2 | 1.418 |
| O2-C3 | 1.394 |
| C3-N4 | 1.464 |
| N4-O5 | 1.421 |
| N4-C6 | 1.464 |
| C6-C7 | 1.522 |
| C7-C8 | 1.527 |
| C8-C9 | 1.531 |
| C9-C10 | 1.546 |
| C10-N11 | 1.474 |
| N11-C12 | 1.453 |
| N11-C13 | 1.461 |
| C13-C14 | 1.500 |
| C14=N15 | 1.275 |
| N15-O16 | 1.408 |
| C10-C17 | 1.528 |
| C17-C18 | 1.526 |
| C18-S19 | 1.820 |
| S19-C6 | 1.838 |

| angle | value (degrees) |
| --- | --- |
| C1-O2-C3 | 112.8 |
| O2-C3-N4 | 112.4 |
| C3-N4-O5 | 104.8 |
| C3-N4-C6 | 116.6 |
| O5-N4-C6 | 107.7 |
| N4-C6-C7 | 111.6 |
| N4-C6-S19 | 113.0 |
| C7-C6-S19 | 115.5 |
| C6-C7-C8 | 115.4 |
| C7-C8-C9 | 117.4 |
| C8-C9-C10 | 114.4 |
| C9-C10-N11 | 113.9 |
| C9-C10-C17 | 113.0 |
| N11-C10-C17 | 109.0 |

### COCN(O)[C@H]1CCC[C@@H](N(C)C/C=N\O)CCS1

| bond | length (Å) |
| --- | --- |
| C1-O2 | 1.417 |
| O2-C3 | 1.411 |
| C3-N4 | 1.442 |
| N4-O5 | 1.417 |
| N4-C6 | 1.448 |
| C6-C7 | 1.524 |
| C7-C8 | 1.528 |
| C8-C9 | 1.533 |
| C9-C10 | 1.544 |
| C10-N11 | 1.481 |
| N11-C12 | 1.457 |
| N11-C13 | 1.462 |
| C13-C14 | 1.505 |
| C14=N15 | 1.281 |
| N15-O16 | 1.382 |
| C10-C17 | 1.533 |
| C17-C18 | 1.522 |
| C18-S19 | 1.812 |
| S19-C6 | 1.862 |

| angle | value (degrees) |
| --- | --- |
| C1-O2-C3 | 115.6 |
| O2-C3-N4 | 117.1 |
| C3-N4-O5 | 110.5 |
| C3-N4-C6 | 116.9 |
| O5-N4-C6 | 109.4 |
| N4-C6-C7 | 110.8 |
| N4-C6-S19 | 111.3 |
| C7-C6-S19 | 112.2 |
| C6-C7-C8 | 115.6 |
| C7-C8-C9 | 116.7 |
| C8-C9-C10 | 114.2 |
| C9-C10-N11 | 109.0 |
| C9-C10-C17 | 114.2 |
| N11-C10-C17 | 113.1 |

### C=C[C@H](CO)O/C=C/c1ccc(N)cc1

| bond | length (Å) |
| --- | --- |
| C1=C2 | 1.331 |
| C2-C3 | 1.497 |
| C3-C4 | 1.519 |
| C4-O5 | 1.409 |
| C3-O6 | 1.428 |
| O6-C7 | 1.361 |
| C7=C8 | 1.338 |
| C8-C9 | 1.467 |
| C9:C10 | 1.399 |
| C10:C11 | 1.386 |
| C11:C12 | 1.397 |
| C12-N13 | 1.399 |
| C12:C14 | 1.394 |
| C14:C15 | 1.388 |
| C15:C9 | 1.397 |

| angle | value (degrees) |
| --- | --- |
| C1-C2-C3 | 123.6 |
| C2-C3-C4 | 111.1 |
| C2-C3-O6 | 111.7 |
| C4-C3-O6 | 104.5 |
| C3-C4-O5 | 111.7 |
| C3-O6-C7 | 117.9 |
| O6-C7-C8 | 127.8 |
| C7-C8-C9 | 123.7 |
| C8-C9-C10 | 123.4 |
| C8-C9-C15 | 119.3 |
| C10-C9-C15 | 117.3 |
| C9-C10-C11 | 121.4 |
| C10-C11-C12 | 120.8 |
| C11-C12-N13 | 120.6 |